**Calculated bond lengths and angles (gas phase, atoms numbered as in the SMILES, hydrogens last)**

**CC(=O)N[C@@H]1CC[C@@H](c2ccc(F)cc2)C1**

| bond | length (Å) |
| --- | --- |
| C1-C2 | 1.510 |
| C2=O3 | 1.221 |
| C2-N4 | 1.356 |
| N4-C5 | 1.456 |
| C5-C6 | 1.541 |
| C6-C7 | 1.525 |
| C7-C8 | 1.533 |
| C8-C9 | 1.504 |
| C9:C10 | 1.397 |
| C10:C11 | 1.389 |
| C11:C12 | 1.383 |
| C12-F13 | 1.346 |
| C12:C14 | 1.380 |
| C14:C15 | 1.392 |
| C8-C16 | 1.537 |
| C16-C5 | 1.549 |
| C15:C9 | 1.394 |

| angle | value (degrees) |
| --- | --- |
| C1-C2-O3 | 121.9 |
| C1-C2-N4 | 115.7 |
| O3-C2-N4 | 122.4 |
| C2-N4-C5 | 123.3 |
| N4-C5-C6 | 113.5 |
| N4-C5-C16 | 114.3 |
| C6-C5-C16 | 105.6 |
| C5-C6-C7 | 104.2 |
| C6-C7-C8 | 102.7 |
| C7-C8-C9 | 115.4 |
| C7-C8-C16 | 102.7 |
| C9-C8-C16 | 114.6 |
| C8-C9-C10 | 121.5 |
| C8-C9-C15 | 120.4 |

**CC(=O)N[C@@H]1CC[C@H](c2ccc(F)cc2)C1**

| bond | length (Å) |
| --- | --- |
| C1-C2 | 1.509 |
| C2=O3 | 1.219 |
| C2-N4 | 1.359 |
| N4-C5 | 1.445 |
| C5-C6 | 1.528 |
| C6-C7 | 1.542 |
| C7-C8 | 1.553 |
| C8-C9 | 1.505 |
| C9:C10 | 1.393 |
| C10:C11 | 1.392 |
| C11:C12 | 1.380 |
| C12-F13 | 1.344 |
| C12:C14 | 1.384 |
| C14:C15 | 1.389 |
| C8-C16 | 1.532 |
| C16-C5 | 1.525 |
| C15:C9 | 1.397 |

| angle | value (degrees) |
| --- | --- |
| C1-C2-O3 | 122.0 |
| C1-C2-N4 | 115.8 |
| O3-C2-N4 | 122.1 |
| C2-N4-C5 | 121.6 |
| N4-C5-C6 | 112.7 |
| N4-C5-C16 | 115.5 |
| C6-C5-C16 | 103.1 |
| C5-C6-C7 | 104.8 |
| C6-C7-C8 | 106.2 |
| C7-C8-C9 | 114.8 |
| C7-C8-C16 | 103.9 |
| C9-C8-C16 | 114.7 |
| C8-C9-C10 | 120.7 |
| C8-C9-C15 | 121.1 |